Effects of one substituent, calculated (isolated molecules, 298.15 K, from a machine-learned potential, ±0.6 kcal/mol)

Addition of bromine to the C=C bond with BrBr:

| substituent | molecule | product | reaction enthalpy (kcal/mol) |
| --- | --- | --- | --- |
| H | CN(C)C1=CCCC1 | CN(C)C1(Br)CCCC1Br | -31.6 |
| ethyl | CCC1CCC=C1N(C)C | CCC1CCC(Br)C1(Br)N(C)C | -29.0 |
| methoxy | COC1CCC=C1N(C)C | COC1CCC(Br)C1(Br)N(C)C | -28.2 |
| chloromethyl | CN(C)C1=CCCC1CCl | CN(C)C1(Br)C(Br)CCC1CCl | -27.9 |
| fluoro | CN(C)C1=CCCC1F | CN(C)C1(Br)C(F)CCC1Br | -27.8 |
| 4-methoxyphenyl | COc1ccc(C2CCC=C2N(C)C)cc1 | COc1ccc(C2CCC(Br)C2(Br)N(C)C)cc1 | -27.2 |
| phenyl | CN(C)C1=CCCC1c1ccccc1 | CN(C)C1(Br)C(Br)CCC1c1ccccc1 | -22.6 |

Bond dissociation enthalpy:

| substituent | molecule | product | bond dissociation enthalpy (kcal/mol) |
| --- | --- | --- | --- |
| dimethylphosphino | CP(C)Cc1cccc(S)c1 | CP(C)Cc1[c]c(S)ccc1 + [H] | 112.5 |
| H | Cc1cccc(S)c1 | Cc1[c]c(S)ccc1 + [H] | 112.6 |
| propargyl | C#CCCc1cccc(S)c1 | C#CCCc1[c]c(S)ccc1 + [H] | 112.7 |
| hydroxymethyl | OCCc1cccc(S)c1 | OCCc1[c]c(S)ccc1 + [H] | 112.8 |
| 4-fluorophenyl | Fc1ccc(Cc2cccc(S)c2)cc1 | Fc1ccc(Cc2[c]c(S)ccc2)cc1 + [H] | 113.0 |
| carbamoyl | NC(=O)Cc1cccc(S)c1 | NC(=O)Cc1[c]c(S)ccc1 + [H] | 113.0 |
| aminomethyl | NCCc1cccc(S)c1 | NCCc1[c]c(S)ccc1 + [H] | 113.1 |
| amino | NCc1cccc(S)c1 | NCc1[c]c(S)ccc1 + [H] | 113.1 |
| 2-hydroxyethyl | OCCCc1cccc(S)c1 | OCCCc1[c]c(S)ccc1 + [H] | 113.2 |
| chloro | Sc1cccc(CCl)c1 | Sc1[c]c(CCl)ccc1 + [H] | 113.2 |
| hydroxy | OCc1cccc(S)c1 | OCc1[c]c(S)ccc1 + [H] | 113.6 |

| substituent | molecule | product | bond dissociation enthalpy (kcal/mol) |
| --- | --- | --- | --- |
| tert-butyl | CC(C)(C)c1cc2cccc(C(=O)O)c2[nH]1 | CC(C)(C)c1[c]c2cccc(C(=O)O)c2[nH]1 + [H] | 119.7 |
| phenyl | O=C(O)c1cccc2cc(-c3ccccc3)[nH]c12 | O=C(O)c1cccc2[c]c(-c3ccccc3)[nH]c12 + [H] | 119.8 |
| acetyl | CC(=O)c1cc2cccc(C(=O)O)c2[nH]1 | CC(=O)c1[c]c2cccc(C(=O)O)c2[nH]1 + [H] | 119.9 |
| cyclopropyl | O=C(O)c1cccc2cc(C3CC3)[nH]c12 | O=C(O)c1cccc2[c]c(C3CC3)[nH]c12 + [H] | 120.0 |
| isopropyl | CC(C)c1cc2cccc(C(=O)O)c2[nH]1 | CC(C)c1[c]c2cccc(C(=O)O)c2[nH]1 + [H] | 120.0 |
| ethyl | CCc1cc2cccc(C(=O)O)c2[nH]1 | CCc1[c]c2cccc(C(=O)O)c2[nH]1 + [H] | 120.0 |
| aminomethyl | NCc1cc2cccc(C(=O)O)c2[nH]1 | NCc1[c]c2cccc(C(=O)O)c2[nH]1 + [H] | 120.0 |
| methyl | Cc1cc2cccc(C(=O)O)c2[nH]1 | Cc1[c]c2cccc(C(=O)O)c2[nH]1 + [H] | 120.1 |
| hydroxymethyl | O=C(O)c1cccc2cc(CO)[nH]c12 | O=C(O)c1cccc2[c]c(CO)[nH]c12 + [H] | 120.1 |
| H | O=C(O)c1cccc2cc[nH]c12 | O=C(O)c1cccc2[c]c[nH]c12 + [H] | 120.2 |
| vinyl | C=Cc1cc2cccc(C(=O)O)c2[nH]1 | C=Cc1[c]c2cccc(C(=O)O)c2[nH]1 + [H] | 120.2 |
| dimethylamino | CN(C)c1cc2cccc(C(=O)O)c2[nH]1 | CN(C)c1[c]c2cccc(C(=O)O)c2[nH]1 + [H] | 120.3 |
| methylthio | CSc1cc2cccc(C(=O)O)c2[nH]1 | CSc1[c]c2cccc(C(=O)O)c2[nH]1 + [H] | 120.3 |
| formyl | O=Cc1cc2cccc(C(=O)O)c2[nH]1 | O=Cc1[c]c2cccc(C(=O)O)c2[nH]1 + [H] | 120.4 |
| amino | Nc1cc2cccc(C(=O)O)c2[nH]1 | Nc1[c]c2cccc(C(=O)O)c2[nH]1 + [H] | 120.7 |
| mercapto | O=C(O)c1cccc2cc(S)[nH]c12 | O=C(O)c1cccc2[c]c(S)[nH]c12 + [H] | 120.7 |
| acetamido | CC(=O)Nc1cc2cccc(C(=O)O)c2[nH]1 | CC(=O)Nc1[c]c2cccc(C(=O)O)c2[nH]1 + [H] | 120.7 |
| acetoxy | CC(=O)Oc1cc2cccc(C(=O)O)c2[nH]1 | CC(=O)Oc1[c]c2cccc(C(=O)O)c2[nH]1 + [H] | 120.8 |
| ethynyl | C#Cc1cc2cccc(C(=O)O)c2[nH]1 | C#Cc1[c]c2cccc(C(=O)O)c2[nH]1 + [H] | 120.8 |
| methoxy | COc1cc2cccc(C(=O)O)c2[nH]1 | COc1[c]c2cccc(C(=O)O)c2[nH]1 + [H] | 120.8 |
| methoxycarbonyl | COC(=O)c1cc2cccc(C(=O)O)c2[nH]1 | COC(=O)c1[c]c2cccc(C(=O)O)c2[nH]1 + [H] | 120.9 |
| hydroxy | O=C(O)c1cccc2cc(O)[nH]c12 | O=C(O)c1cccc2[c]c(O)[nH]c12 + [H] | 121.0 |
| carboxy | O=C(O)c1cc2cccc(C(=O)O)c2[nH]1 | O=C(O)c1[c]c2cccc(C(=O)O)c2[nH]1 + [H] | 121.0 |
| cyano | N#Cc1cc2cccc(C(=O)O)c2[nH]1 | N#Cc1[c]c2cccc(C(=O)O)c2[nH]1 + [H] | 121.2 |
| trifluoromethyl | O=C(O)c1cccc2cc(C(F)(F)F)[nH]c12 | O=C(O)c1cccc2[c]c(C(F)(F)F)[nH]c12 + [H] | 121.2 |
| bromo | O=C(O)c1cccc2cc(Br)[nH]c12 | O=C(O)c1cccc2[c]c(Br)[nH]c12 + [H] | 121.3 |
| chloro | O=C(O)c1cccc2cc(Cl)[nH]c12 | O=C(O)c1cccc2[c]c(Cl)[nH]c12 + [H] | 121.4 |
| methylsulfonyl | CS(=O)(=O)c1cc2cccc(C(=O)O)c2[nH]1 | CS(=O)(=O)c1[c]c2cccc(C(=O)O)c2[nH]1 + [H] | 121.4 |
| fluoro | O=C(O)c1cccc2cc(F)[nH]c12 | O=C(O)c1cccc2[c]c(F)[nH]c12 + [H] | 122.0 |
| nitro | O=C(O)c1cccc2cc([N+](=O)[O-])[nH]c12 | O=C(O)c1cccc2[c]c([N+](=O)[O-])[nH]c12 + [H] | 122.2 |